# Conformers (computed, gas phase, atoms numbered as in the SMILES, hydrogens last, ±0.4 kJ/mol)

## O=CC[P@H]c1ccco1

conformer	shape	energy above the lowest (kJ/mol)
1	O1-C2-C3-P4 -118°; C2-C3-P4-C5 48°; C3-P4-C5-C6 116°	0.00
2	O1-C2-C3-P4 110°; C2-C3-P4-C5 -78°; C3-P4-C5-C6 124°	3.95
3	O1-C2-C3-P4 -105°; C2-C3-P4-C5 174°; C3-P4-C5-C6 129°	4.87
4	O1-C2-C3-P4 103°; C2-C3-P4-C5 154°; C3-P4-C5-C6 131°	6.20
5	O1-C2-C3-P4 3°; C2-C3-P4-C5 -78°; C3-P4-C5-C6 132°	6.52

## O=C[P@H]CS

conformer	shape	energy above the lowest (kJ/mol)
1	O1-C2-P3-C4 -27°; C2-P3-C4-S5 -59°; P3-C4-S5-H10 67°	0.00
2	O1-C2-P3-C4 -22°; C2-P3-C4-S5 82°; P3-C4-S5-H10 -69°	0.72
3	O1-C2-P3-C4 -26°; C2-P3-C4-S5 -165°; P3-C4-S5-H10 -59°	4.67
4	O1-C2-P3-C4 147°; C2-P3-C4-S5 -58°; P3-C4-S5-H10 176°	8.42
5	O1-C2-P3-C4 -26°; C2-P3-C4-S5 -165°; P3-C4-S5-H10 -177°	9.49